# Reaction enthalpies from bond strengths (computed, gas phase, 298.15 K, bond dissociation enthalpies in kJ/mol, ±2 kJ/mol)

CC(=O)NC(N)C(=O)OCC#N + Cl -> CC(=O)NC(N)C(=O)OC(Cl)C#N + [H][H]
Broken: C-H in CC(=O)NC(N)C(=O)OCC#N 385.6, Cl-H in Cl 431.1
Formed: C-Cl in CC(=O)NC(N)C(=O)OC(Cl)C#N 295.9, H-H in [H][H] 435.4
ΔH = 816.7 - 731.3 = 85.4 kJ/mol

CC(=O)NC(N)C(=O)OCC(C)(C)C + O -> CC(C)(C)COO + CC(=O)NC(N)C=O
Broken: O-C in CC(=O)NC(N)C(=O)OCC(C)(C)C 424.9, O-H in O 496.4
Formed: O-O in CC(C)(C)COO 178.6, C-H in CC(=O)NC(N)C=O 381.4
ΔH = 921.3 - 560.0 = 361.3 kJ/mol